Calculated bonds broken and formed (isolated molecules, 298.15 K, bond dissociation enthalpies in kJ/mol, from a machine-learned potential, ±2 kJ/mol):

CN=CC1CCC1 + BrBr → BrCN=CC1CCC1 + Br: ΔH -43.9 kJ/mol
  broken: C-H in CN=CC1CCC1 371.6, Br-Br in BrBr 192.5
  formed: C-Br in BrCN=CC1CCC1 243.3, H-Br in Br 364.7